Computed geometry and vibrations of NCc1cnc(S)cn1, C5H7N3S (gas phase, Å, at the energy minimum)

Harmonic vibrations (cm^-1): 47, 87, 187, 230, 246, 282, 360, 368, 413, 450, 545, 644, 683, 788, 843, 883, 906, 920, 936, 955, 1044, 1115, 1143, 1160, 1208, 1268, 1321, 1342, 1383, 1406, 1489, 1502, 1562, 1614, 1670, 2718, 3055, 3103, 3173, 3179, 3496, 3580
Zero-point energy: 76.2 kcal/mol
Entropy at 298.15 K (vibrations below 60 cm^-1 counted as 60): 386.8 J/(mol K)
Rotational constants (GHz): 4.678, 0.711, 0.640

16
NCc1cnc(S)cn1 C5H7N3S
C 0.153 -1.306 1.221
N 0.599 -0.975 0.020
C -0.001 0.055 -0.597
C -1.044 0.731 0.020
C -0.902 -0.613 1.832
H 2.461 -0.051 -1.603
H 0.340 -0.392 -2.643
N 1.952 0.734 -1.992
H 0.634 -2.137 1.721
H -0.025 1.295 -2.332
S -1.432 -1.106 3.435
H -1.530 1.565 -0.471
N -1.503 0.407 1.234
H 2.152 1.527 -1.396
H -2.380 -0.167 3.506
C 0.527 0.434 -1.956